## Enthalpies of homolysis (calculated, isolated molecules, 298.15 K, from a machine-learned potential, ±2 kJ/mol)

### CC(C)CC=NCBr

bond: radicals formed; enthalpy of homolysis (kJ/mol)
C-Br: [CH2]N=CCC(C)C + bromine atom, [Br]; 247
C-N: CC(C)CC=[N] + [CH2]Br; 309
C-C: isopropyl radical, C[CH]C + [CH2]C=NCBr; 322
C-H: CC(C)[CH]C=NCBr + hydrogen atom, [H]; 365
C-H: CC(C)CC=N[CH]Br + hydrogen atom, [H]; 365
C-C: methyl radical, [CH3] + C[CH]CC=NCBr; 370
C-C: [CH2]C(C)C + [CH]=NCBr; 388
C-H: C[C](C)CC=NCBr + hydrogen atom, [H]; 406
C-H: CC(C)C[C]=NCBr + hydrogen atom, [H]; 408
C-H: [CH2]C(C)CC=NCBr + hydrogen atom, [H]; 426

### CC(C)CC=NCC(C)C

C-N: CC(C)CC=[N] + [CH2]C(C)C; 317
C-C: isopropyl radical, C[CH]C + [CH2]C=NCC(C)C; 322
C-C: [CH2]N=CCC(C)C + isopropyl radical, C[CH]C; 326
C-H: CC(C)[CH]N=CCC(C)C + hydrogen atom, [H]; 366
C-H: CC(C)[CH]C=NCC(C)C + hydrogen atom, [H]; 370
C-C: methyl radical, [CH3] + C[CH]CC=NCC(C)C; 372
C-C: C[CH]CN=CCC(C)C + methyl radical, [CH3]; 375
C-C: [CH2]C(C)C + [CH]=NCC(C)C; 378
C-H: CC(C)C[C]=NCC(C)C + hydrogen atom, [H]; 404
C-H: C[C](C)CC=NCC(C)C + hydrogen atom, [H]; 407
C-H: C[C](C)CN=CCC(C)C + hydrogen atom, [H]; 409
C-H: [CH2]C(C)CC=NCC(C)C + hydrogen atom, [H]; 426
C-H: [CH2]C(C)CN=CCC(C)C + hydrogen atom, [H]; 426

### CC(C)CC=NCC(N)=O

C-N: CC(C)CC=[N] + [CH2]C(N)=O; 307
C-C: isopropyl radical, C[CH]C + [CH2]C=NCC(N)=O; 322
C-C: [CH2]N=CCC(C)C + N[C]=O; 327
C-H: CC(C)CC=N[CH]C(N)=O + hydrogen atom, [H]; 353
C-H: CC(C)[CH]C=NCC(N)=O + hydrogen atom, [H]; 368
C-C: methyl radical, [CH3] + C[CH]CC=NCC(N)=O; 371
C-C: [CH2]C(C)C + [CH]=NCC(N)=O; 386
C-H: C[C](C)CC=NCC(N)=O + hydrogen atom, [H]; 407
C-H: CC(C)C[C]=NCC(N)=O + hydrogen atom, [H]; 409
C-H: [CH2]C(C)CC=NCC(N)=O + hydrogen atom, [H]; 426
C-N: CC(C)CC=NC[C]=O + amino radical, [NH2]; 429
N-H: CC(C)CC=NCC([NH])=O + hydrogen atom, [H]; 481

### CC(C)CC=NCCN

C-C: [CH2]N=CCC(C)C + [CH2]N; 303
C-N: CC(C)CC=[N] + [CH2]CN; 318
C-C: isopropyl radical, C[CH]C + [CH2]C=NCCN; 321
C-N: [CH2]CN=CCC(C)C + amino radical, [NH2]; 364
C-H: CC(C)CC=N[CH]CN + hydrogen atom, [H]; 365
C-H: CC(C)[CH]C=NCCN + hydrogen atom, [H]; 368
C-C: methyl radical, [CH3] + C[CH]CC=NCCN; 370
C-C: [CH2]C(C)C + [CH]=NCCN; 378
C-H: CC(C)CC=NC[CH]N + hydrogen atom, [H]; 384
C-H: C[C](C)CC=NCCN + hydrogen atom, [H]; 403
C-H: CC(C)C[C]=NCCN + hydrogen atom, [H]; 405
N-H: CC(C)CC=NCC[NH] + hydrogen atom, [H]; 420
C-H: [CH2]C(C)CC=NCCN + hydrogen atom, [H]; 426

### CC(C)CC=NCCc1ccccc1

C-C: [CH2]N=CCC(C)C + benzyl radical, [CH2]c1ccccc1; 287
C-N: CC(C)CC=[N] + [CH2]Cc1ccccc1; 324
C-C: isopropyl radical, C[CH]C + [CH2]C=NCCc1ccccc1; 326
C-H: CC(C)CC=N[CH]Cc1ccccc1 + hydrogen atom, [H]; 370
C-H: CC(C)[CH]C=NCCc1ccccc1 + hydrogen atom, [H]; 371
C-C: methyl radical, [CH3] + C[CH]CC=NCCc1ccccc1; 372
C-H: CC(C)CC=NC[CH]c1ccccc1 + hydrogen atom, [H]; 381
C-C: [CH2]C(C)C + [CH]=NCCc1ccccc1; 385
C-H: CC(C)C[C]=NCCc1ccccc1 + hydrogen atom, [H]; 405
C-H: C[C](C)CC=NCCc1ccccc1 + hydrogen atom, [H]; 407
C-H: [CH2]C(C)CC=NCCc1ccccc1 + hydrogen atom, [H]; 426
C-C: [CH2]CN=CCC(C)C + phenyl radical, [c]1ccccc1; 440
C-H: CC(C)CC=NCCc1c[c]ccc1 + hydrogen atom, [H]; 471
C-H: CC(C)CC=NCCc1cc[c]cc1 + hydrogen atom, [H]; 472
C-H: CC(C)CC=NCCc1[c]cccc1 + hydrogen atom, [H]; 473

### CC(C)CC=NCCl

C-Cl: [CH2]N=CCC(C)C + chlorine atom, [Cl]; 304
C-N: CC(C)CC=[N] + [CH2]Cl; 304
C-C: isopropyl radical, C[CH]C + [CH2]C=NCCl; 312
C-H: CC(C)CC=N[CH]Cl + hydrogen atom, [H]; 358
C-H: CC(C)[CH]C=NCCl + hydrogen atom, [H]; 367
C-C: methyl radical, [CH3] + C[CH]CC=NCCl; 371
C-C: [CH2]C(C)C + [CH]=NCCl; 386
C-H: C[C](C)CC=NCCl + hydrogen atom, [H]; 406
C-H: CC(C)C[C]=NCCl + hydrogen atom, [H]; 407
C-H: [CH2]C(C)CC=NCCl + hydrogen atom, [H]; 426

### CC(C)CC=NCF

C-C: isopropyl radical, C[CH]C + [CH2]C=NCF; 323
C-N: CC(C)CC=[N] + [CH2]F; 337
C-H: CC(C)CC=N[CH]F + hydrogen atom, [H]; 359
C-H: CC(C)[CH]C=NCF + hydrogen atom, [H]; 368
C-C: methyl radical, [CH3] + C[CH]CC=NCF; 370
C-C: [CH2]C(C)C + [CH]=NCF; 390
C-H: C[C](C)CC=NCF + hydrogen atom, [H]; 407
C-H: CC(C)C[C]=NCF + hydrogen atom, [H]; 415
C-H: [CH2]C(C)CC=NCF + hydrogen atom, [H]; 428
C-F: [CH2]N=CCC(C)C + fluorine atom, [F]; 441

### CC(C)CC=NCN

C-N: CC(C)CC=[N] + [CH2]N; 294
C-C: isopropyl radical, C[CH]C + [CH2]C=NCN; 322
C-N: [CH2]N=CCC(C)C + amino radical, [NH2]; 324
C-H: CC(C)CC=N[CH]N + hydrogen atom, [H]; 330
C-H: CC(C)[CH]C=NCN + hydrogen atom, [H]; 368
C-C: methyl radical, [CH3] + C[CH]CC=NCN; 372
C-C: [CH2]C(C)C + [CH]=NCN; 377
C-H: CC(C)C[C]=NCN + hydrogen atom, [H]; 403
C-H: C[C](C)CC=NCN + hydrogen atom, [H]; 407
N-H: CC(C)CC=NC[NH] + hydrogen atom, [H]; 423
C-H: [CH2]C(C)CC=NCN + hydrogen atom, [H]; 425